**Effects of one substituent, computed (isolated molecules, 298.15 K, machine-learned potential, ±0.02 eV)**

Bond dissociation enthalpy:

substituent: molecule | product | bond dissociation enthalpy (eV)
- phenyl: CSc1cnc(-c2ccccc2)cn1 | CSc1cnc(-c2ccccc2)[c]n1 + [H] | 4.596
- amino: CSc1cnc(N)cn1 | CSc1cnc(N)[c]n1 + [H] | 4.617
- tert-butyl: CSc1cnc(C(C)(C)C)cn1 | CSc1cnc(C(C)(C)C)[c]n1 + [H] | 4.623
- vinyl: C=Cc1cnc(SC)cn1 | C=Cc1[c]nc(SC)cn1 + [H] | 4.654
- hydroxymethyl: CSc1cnc(CO)cn1 | CSc1cnc(CO)[c]n1 + [H] | 4.657
- ethyl: CCc1cnc(SC)cn1 | CCc1[c]nc(SC)cn1 + [H] | 4.661
- isopropyl: CSc1cnc(C(C)C)cn1 | CSc1cnc(C(C)C)[c]n1 + [H] | 4.665
- aminomethyl: CSc1cnc(CN)cn1 | CSc1cnc(CN)[c]n1 + [H] | 4.670
- mercapto: CSc1cnc(S)cn1 | CSc1cnc(S)[c]n1 + [H] | 4.671
- ethynyl: C#Cc1cnc(SC)cn1 | C#Cc1[c]nc(SC)cn1 + [H] | 4.704
- fluoro: CSc1cnc(F)cn1 | CSc1cnc(F)[c]n1 + [H] | 4.717
- trifluoromethyl: CSc1cnc(C(F)(F)F)cn1 | CSc1cnc(C(F)(F)F)[c]n1 + [H] | 4.726
- cyano: CSc1cnc(C#N)cn1 | CSc1cnc(C#N)[c]n1 + [H] | 4.727
- methoxycarbonyl: COC(=O)c1cnc(SC)cn1 | COC(=O)c1[c]nc(SC)cn1 + [H] | 4.745
- acetyl: CSc1cnc(C(C)=O)cn1 | CSc1cnc(C(C)=O)[c]n1 + [H] | 4.745
- formyl: CSc1cnc(C=O)cn1 | CSc1cnc(C=O)[c]n1 + [H] | 4.746
- nitro: CSc1cnc([N+](=O)[O-])cn1 | CSc1cnc([N+](=O)[O-])[c]n1 + [H] | 4.763
- carbamoyl: CSc1cnc(C(N)=O)cn1 | CSc1cnc(C(N)=O)[c]n1 + [H] | 4.777
- carboxy: CSc1cnc(C(=O)O)cn1 | CSc1cnc(C(=O)O)[c]n1 + [H] | 4.782
- methylsulfonyl: CSc1cnc(S(C)(=O)=O)cn1 | CSc1cnc(S(C)(=O)=O)[c]n1 + [H] | 4.794

substituent: molecule | product | bond dissociation enthalpy (eV)
- carbamoyl: NC(=O)CNS(=O)(=O)CC(=O)O | NC(=O)CNS(=O)(=O)[CH]C(=O)O + [H] | 4.264
- vinyl: C=CCNS(=O)(=O)CC(=O)O | C=CCNS(=O)(=O)[CH]C(=O)O + [H] | 4.265
- carboxy: O=C(O)CNS(=O)(=O)CC(=O)O | O=C(O)[CH]S(=O)(=O)NCC(=O)O + [H] | 4.268
- trifluoromethyl: O=C(O)CS(=O)(=O)NCC(F)(F)F | O=C(O)[CH]S(=O)(=O)NCC(F)(F)F + [H] | 4.271
- tert-butyl: CC(C)(C)CNS(=O)(=O)CC(=O)O | CC(C)(C)CNS(=O)(=O)[CH]C(=O)O + [H] | 4.271
- methoxycarbonyl: COC(=O)CNS(=O)(=O)CC(=O)O | COC(=O)CNS(=O)(=O)[CH]C(=O)O + [H] | 4.271
- methyl: CCNS(=O)(=O)CC(=O)O | CCNS(=O)(=O)[CH]C(=O)O + [H] | 4.272
- ethynyl: C#CCNS(=O)(=O)CC(=O)O | C#CCNS(=O)(=O)[CH]C(=O)O + [H] | 4.273
- benzyl: O=C(O)CS(=O)(=O)NCCc1ccccc1 | O=C(O)[CH]S(=O)(=O)NCCc1ccccc1 + [H] | 4.274
- ethyl: CCCNS(=O)(=O)CC(=O)O | CCCNS(=O)(=O)[CH]C(=O)O + [H] | 4.274
- methylsulfonyl: CS(=O)(=O)CNS(=O)(=O)CC(=O)O | CS(=O)(=O)CNS(=O)(=O)[CH]C(=O)O + [H] | 4.274
- cyclopropyl: O=C(O)CS(=O)(=O)NCC1CC1 | O=C(O)[CH]S(=O)(=O)NCC1CC1 + [H] | 4.276
- isopropyl: CC(C)CNS(=O)(=O)CC(=O)O | CC(C)CNS(=O)(=O)[CH]C(=O)O + [H] | 4.279
- acetyl: CC(=O)CNS(=O)(=O)CC(=O)O | CC(=O)CNS(=O)(=O)[CH]C(=O)O + [H] | 4.279
- nitro: O=C(O)CS(=O)(=O)NC[N+](=O)[O-] | O=C(O)[CH]S(=O)(=O)NC[N+](=O)[O-] + [H] | 4.285
- hydroxy: O=C(O)CS(=O)(=O)NCO | O=C(O)[CH]S(=O)(=O)NCO + [H] | 4.289
- chloro: O=C(O)CS(=O)(=O)NCCl | O=C(O)[CH]S(=O)(=O)NCCl + [H] | 4.289
- cyano: N#CCNS(=O)(=O)CC(=O)O | N#CCNS(=O)(=O)[CH]C(=O)O + [H] | 4.290
- methoxy: COCNS(=O)(=O)CC(=O)O | COCNS(=O)(=O)[CH]C(=O)O + [H] | 4.291
- fluoro: O=C(O)CS(=O)(=O)NCF | O=C(O)[CH]S(=O)(=O)NCF + [H] | 4.310

Imine formation with methylamine with CN:

substituent: molecule | product | reaction enthalpy (eV)
- ethynyl: C#CCC(CC=O)OC(F)(F)F | C#CCC(CC=NC)OC(F)(F)F + O | -0.296
- 4-methylphenyl: Cc1ccc(CC(CC=O)OC(F)(F)F)cc1 | CN=CCC(Cc1ccc(C)cc1)OC(F)(F)F + O | -0.249
- H: CC(CC=O)OC(F)(F)F | CN=CCC(C)OC(F)(F)F + O | -0.249
- acetoxy: CC(=O)OCC(CC=O)OC(F)(F)F | CN=CCC(COC(C)=O)OC(F)(F)F + O | -0.247
- ethyl: CCCC(CC=O)OC(F)(F)F | CCCC(CC=NC)OC(F)(F)F + O | -0.217
- hydroxymethyl: O=CCC(CCO)OC(F)(F)F | CN=CCC(CCO)OC(F)(F)F + O | -0.200
- isopropenyl: C=C(C)CC(CC=O)OC(F)(F)F | C=C(C)CC(CC=NC)OC(F)(F)F + O | -0.170